**Calculated reaction energies (isolated molecules, 298.15 K, ±3 kJ/mol)**

| reaction | heat of reaction (kJ/mol) |
| --- | --- |
| C=CN(C)CC#CC + chlorine, ClCl = C=CN(C)CC#CCCl + hydrogen chloride, Cl | -100.5 |
| C=CN(C)CC#CC + chlorine, ClCl = C=CN(C)C(Cl)C#CC + hydrogen chloride, Cl | -131.3 |
| CCc1ncc(C)cn1 + chlorine, ClCl = Cc1cnc(CCCl)nc1 + hydrogen chloride, Cl | -120.1 |
| CCc1ncc(C)cn1 + chlorine, ClCl = Cc1cnc(C(C)Cl)nc1 + hydrogen chloride, Cl | -121.1 |
| C=CC1CCCC1N + bromine, BrBr = NC1CCCC1C(Br)CBr | -124.4 |
| C=CC1CCCC1N + chlorine, ClCl = C=CC1(Cl)CCCC1N + hydrogen chloride, Cl | -136.0 |
| CSCOC(=O)C(N)O + hydrogen peroxide, OO = CS(=O)COC(=O)C(N)O + water, O | -199.4 |
| CSCOC(=O)C(N)O + methane, C = CSCOC(C)=O + NCO | 19.1 |
| CP(C)(=O)CC(=O)O + methane, C = acetic acid, CC(=O)O + trimethylphosphine oxide, CP(C)(C)=O | 8.1 |
| CP(C)(=O)CC(=O)O + chlorine, ClCl = CP(C)(=O)C(Cl)C(=O)O + hydrogen chloride, Cl | -91.5 |
| CC1CC(=O)N(C)C1 + chlorine, ClCl = CC1CC(=O)N(C)C1Cl + hydrogen chloride, Cl | -142.8 |
| CC1CC(=O)N(C)C1 + chlorine, ClCl = CC1CC(=O)N(CCl)C1 + hydrogen chloride, Cl | -127.7 |
| C#CN1CCC(C)CC1 + hydrogen, [H][H] = C=CN1CCC(C)CC1 | -194.3 |
| C#CN1CCC(C)CC1 + chlorine, ClCl = C#CN1CCC(C)C(Cl)C1 + hydrogen chloride, Cl | -129.5 |
| N#Cc1cc(N)[nH]n1 + water, O = NC(=O)c1cc(N)[nH]n1 | -92.9 |
| N#Cc1cc(N)[nH]n1 + chlorine, ClCl = N#Cc1n[nH]c(N)c1Cl + hydrogen chloride, Cl | -106.3 |
| C=C(C)CS(C)(=O)=O + bromine, BrBr = CC(Br)(CBr)CS(C)(=O)=O | -105.7 |
| C=C(C)CS(C)(=O)=O + chlorine, ClCl = C=C(C)CS(=O)(=O)CCl + hydrogen chloride, Cl | -99.0 |
| CN(C)CSCCO = CN(C)CSCC=O + hydrogen, [H][H] | 74.9 |
| CN(C)CSCCO = C=CSCN(C)C + water, O | 37.1 |
| O=CCC(O)=C[N+](=O)[O-] + hydrogen, [H][H] = O=[N+]([O-])C=C(O)CCO | -82.1 |
| O=CCC(O)=C[N+](=O)[O-] + water, O = O=CCC(O)(O)C[N+](=O)[O-] | -45.9 |
| COc1ccc(F)cn1 + nitric acid, O[N+](=O)[O-] = COc1cc([N+](=O)[O-])c(F)cn1 + water, O | -88.8 |
| COc1ccc(F)cn1 + chlorine, ClCl = COc1ncc(F)cc1Cl + hydrogen chloride, Cl | -111.0 |